Calculated positions (Å) and forces (eV/Å, ±0.009), one bond to hydrogen stretched or pressed. Atoms in the order of the SMILES, hydrogens last

| molecule | bond | relaxed length (Å) | length (Å) | force on H, away from its neighbour (eV/Å) | energy above the relaxed shape (eV) |
| --- | --- | --- | --- | --- | --- |
| Nc1ccc([C@@H]2CC[C@@H](C(=O)O)C2=O)cc1 | C8–H25 | 1.091 | 0.960 | 6.341 | 0.365 |
| NC[C@@H](N)CCCl | N1–H9 | 1.011 | 0.930 | 4.678 | 0.174 |

Nc1ccc([C@@H]2CC[C@@H](C(=O)O)C2=O)cc1:

Positions:
N1 3.407 -2.459 -2.713
C2 2.548 -1.794 -1.837
C3 1.320 -1.304 -2.286
C4 0.441 -0.697 -1.402
C5 0.752 -0.561 -0.049
C6 -0.219 0.072 0.901
C7 -1.536 -0.677 1.148
C8 -2.485 0.392 1.698
C9 -2.159 1.616 0.850
C10 -2.543 2.960 1.446
O11 -3.381 3.068 2.297
O12 -1.912 4.019 0.929
C13 -0.684 1.466 0.503
O14 -0.007 2.333 -0.004
C15 1.981 -1.046 0.389
C16 2.869 -1.658 -0.488
H17 4.374 -2.453 -2.433
H18 3.303 -2.196 -3.678
H19 1.054 -1.399 -3.331
H20 -0.502 -0.319 -1.781
H21 0.276 0.221 1.870
H22 -1.912 -1.061 0.197
H23 -1.407 -1.523 1.818
H24 -3.532 0.111 1.642
H25 -2.290 0.582 2.619
H26 -2.681 1.553 -0.113
H27 -1.174 3.707 0.372
H28 2.254 -0.946 1.431
H29 3.815 -2.034 -0.121

Forces:
N1 0.022 -0.007 0.020
C2 0.010 -0.007 -0.054
C3 -0.042 0.025 0.019
C4 -0.007 -0.014 -0.029
C5 0.032 -0.008 -0.007
C6 0.010 0.017 0.038
C7 -0.039 -0.032 -0.094
C8 -1.304 -1.183 -5.774
C9 -0.024 0.014 -0.100
C10 0.008 -0.028 -0.016
O11 -0.008 0.000 0.019
O12 -0.006 0.000 0.017
C13 -0.006 -0.027 -0.014
O14 0.002 0.018 -0.001
C15 -0.035 0.008 -0.026
C16 0.021 -0.008 0.036
H17 -0.017 0.003 -0.003
H18 -0.004 0.005 0.000
H19 0.008 -0.001 0.010
H20 0.014 -0.007 0.006
H21 -0.006 -0.001 -0.015
H22 0.019 -0.014 0.010
H23 0.002 0.001 0.006
H24 -0.015 -0.022 -0.129
H25 1.330 1.247 6.073
H26 0.015 0.017 0.002
H27 0.012 -0.001 -0.013
H28 0.006 -0.001 0.023
H29 0.001 0.003 -0.005

NC[C@@H](N)CCCl:

Positions:
N1 0.016 2.430 -0.914
C2 0.738 1.176 -0.708
C3 -0.116 0.207 0.091
N4 -1.322 -0.087 -0.678
C5 0.663 -1.072 0.358
C6 -0.160 -2.179 0.979
Cl7 -0.864 -1.682 2.554
H8 -0.017 2.962 -0.054
H9 0.449 2.960 -1.543
H10 1.701 1.303 -0.202
H11 0.930 0.734 -1.687
H12 -0.347 0.677 1.057
H13 -2.049 -0.440 -0.069
H14 -1.664 0.788 -1.059
H15 1.521 -0.854 0.997
H16 1.038 -1.457 -0.595
H17 -0.995 -2.454 0.342
H18 0.441 -3.059 1.183

Forces:
N1 -1.984 -2.518 3.194
C2 -0.066 -0.026 0.043
C3 -0.001 -0.016 0.005
N4 -0.007 -0.005 0.004
C5 -0.007 -0.024 -0.009
C6 -0.002 0.010 0.010
Cl7 -0.004 -0.003 -0.002
H8 -0.064 -0.086 0.010
H9 2.106 2.638 -3.241
H10 0.004 0.007 0.003
H11 -0.004 0.009 -0.008
H12 0.009 0.000 -0.014
H13 0.003 0.000 -0.005
H14 0.004 0.004 0.002
H15 0.006 0.003 0.001
H16 0.000 0.006 0.010
H17 0.003 0.002 0.003
H18 0.006 -0.003 -0.006